## Weakest bonds of unstable molecules (computed, isolated molecules, 298.15 K, ±0.6 kcal/mol)

{"molecule": "CC(=O)Oc1cccnc1OO", "weakest_bond": "O-O", "bond_dissociation_enthalpy_kcal_per_mol": 28.1}
{"molecule": "COc1ccc(CC(=O)OO[N+](=O)[O-])cc1", "weakest_bond": "N-O", "bond_dissociation_enthalpy_kcal_per_mol": 28.9}
{"molecule": "O=[N+]([O-])NC1CC(c2ccccc2)CO1", "weakest_bond": "N-N", "bond_dissociation_enthalpy_kcal_per_mol": 50.6}
{"molecule": "O=[N+]([O-])OCCCF", "weakest_bond": "N-O", "bond_dissociation_enthalpy_kcal_per_mol": 41.1}